**Geometry and vibrations (computed, isolated molecules, Å, at the energy minimum)**

CP(C)c1cnc([C@H](O)[C@H]2CCNCN[C@@H]2[C@H](O)[C@H]2CCNC2)o1, C16H29N4O3P:

53
CP(C)c1cnc([C@H](O)[C@H]2CCNCN[C@@H]2[C@H](O)[C@H]2CCNC2)o1 C16H29N4O3P
C -6.413 0.749 -1.318
P -5.004 -0.169 -2.048
C -5.040 0.503 -3.759
C -3.679 0.844 -1.357
C -3.586 1.863 -0.465
N -2.249 2.190 -0.263
C -1.603 1.372 -1.027
C -0.116 1.220 -1.153
O 0.247 0.891 -2.467
C 0.396 0.249 -0.064
C -0.361 -1.080 0.058
C -0.292 -2.032 -1.150
N 0.849 -1.750 -2.021
C 2.164 -2.029 -1.444
N 2.409 -1.321 -0.209
C 1.937 0.062 -0.173
C 2.690 0.813 0.932
O 4.085 0.702 0.699
C 2.361 0.440 2.383
C 2.813 -0.966 2.834
C 3.479 -0.718 4.193
N 4.107 0.596 4.084
C 3.111 1.389 3.363
O -2.389 0.516 -1.719
H -7.336 0.354 -1.742
H -6.441 0.589 -0.242
H -6.357 1.818 -1.527
H -5.871 0.049 -4.298
H -4.116 0.234 -4.268
H -5.149 1.587 -3.765
H -4.378 2.385 0.041
H 0.303 2.204 -0.924
H 0.505 -0.054 -2.468
H 0.182 0.780 0.867
H 0.015 -1.587 0.949
H -1.410 -0.871 0.269
H -1.184 -1.896 -1.759
H -0.289 -3.069 -0.793
H 0.753 -2.263 -2.888
H 2.306 -3.096 -1.234
H 2.902 -1.725 -2.189
H 2.044 -1.846 0.572
H 2.270 0.509 -1.112
H 2.443 1.872 0.811
H 4.207 -0.191 0.352
H 1.287 0.551 2.537
H 3.559 -1.366 2.149
H 1.985 -1.675 2.891
H 4.209 -1.478 4.463
H 2.728 -0.674 4.985
H 4.915 0.504 3.478
H 2.408 1.801 4.089
H 3.592 2.218 2.848

Vibrational wavenumbers, cm⁻¹: 19, 21, 26, 35, 46, 61, 69, 90, 101, 124, 134, 145, 175, 185, 198, 213, 217, 248, 252, 265, 270, 287, 295, 308, 341, 344, 354, 363, 375, 440, 467, 504, 514, 548, 586, 589, 628, 658, 688, 698, 717, 727, 732, 748, 779, 786, 798, 818, 827, 831, 848, 851, 872, 883, 889, 896, 921, 924, 937, 957, 964, 967, 969, 977, 983, 990, 1005, 1020, 1035, 1063, 1091, 1096, 1108, 1127, 1141, 1142, 1154, 1155, 1163, 1184, 1195, 1204, 1229, 1245, 1248, 1264, 1280, 1284, 1298, 1301, 1307, 1315, 1328, 1330, 1331, 1336, 1344, 1350, 1361, 1361, 1370, 1379, 1388, 1390, 1401, 1411, 1432, 1442, 1466, 1469, 1476, 1477, 1483, 1483, 1498, 1499, 1501, 1513, 1515, 1518, 1524, 1533, 1556, 1613, 2982, 2997, 3026, 3032, 3033, 3034, 3036, 3039, 3041, 3043, 3051, 3056, 3066, 3067, 3077, 3097, 3100, 3115, 3117, 3123, 3124, 3133, 3133, 3270, 3394, 3499, 3520, 3564, 3740
Zero-point energy: 289.8 kcal/mol
Entropy at 298.15 K (vibrations below 60 cm^-1 counted as 60): 690.8 J/(mol K)
Rotational constants (GHz): 0.453, 0.102, 0.094

CP(C)c1cnc([C@H](O)[C@H]2CCNCN[C@@H]2[C@H](O)[C@@H]2CCNC2)o1, C16H29N4O3P:

53
CP(C)c1cnc([C@H](O)[C@H]2CCNCN[C@@H]2[C@H](O)[C@@H]2CCNC2)o1 C16H29N4O3P
C -0.505 -5.355 -0.710
P 1.187 -5.073 -1.368
C 2.064 -4.741 0.213
C 1.003 -3.378 -1.950
C 1.313 -2.774 -3.123
N 1.006 -1.419 -3.054
C 0.531 -1.267 -1.861
C 0.067 0.018 -1.260
O 0.333 1.072 -2.164
C 0.729 0.268 0.099
C 2.259 0.188 0.021
C 2.889 -0.386 1.284
N 2.832 0.537 2.410
C 1.492 0.982 2.779
N 1.003 2.016 1.892
C 0.259 1.608 0.696
C -1.258 1.657 0.978
O -1.709 0.330 1.282
C -2.076 2.288 -0.141
C -1.740 3.783 -0.349
C -3.109 4.498 -0.330
N -4.139 3.473 -0.527
C -3.587 2.304 0.152
O 0.487 -2.389 -1.123
H -1.209 -5.432 -1.537
H -0.511 -6.301 -0.169
H -0.820 -4.556 -0.040
H 1.547 -3.994 0.815
H 3.075 -4.398 0.002
H 2.130 -5.672 0.776
H 1.736 -3.220 -4.005
H -1.011 -0.067 -1.098
H 0.671 0.673 -2.975
H 0.373 -0.540 0.741
H 2.545 -0.465 -0.807
H 2.688 1.168 -0.197
H 3.940 -0.605 1.095
H 2.388 -1.342 1.503
H 3.285 0.124 3.214
H 1.567 1.388 3.788
H 0.752 0.174 2.802
H 1.791 2.592 1.634
H 0.464 2.375 -0.053
H -1.377 2.285 1.866
H -2.603 0.396 1.622
H -1.907 1.754 -1.077
H -1.224 3.930 -1.296
H -1.088 4.158 0.441
H -3.199 5.278 -1.083
H -3.277 4.957 0.645
H -4.201 3.264 -1.517
H -3.753 2.435 1.228
H -4.102 1.398 -0.162

Vibrational wavenumbers, cm⁻¹: 17, 22, 31, 39, 52, 61, 65, 75, 90, 100, 136, 145, 147, 194, 204, 211, 213, 231, 249, 254, 260, 274, 284, 306, 322, 340, 349, 357, 365, 369, 394, 423, 439, 480, 513, 544, 575, 629, 649, 652, 660, 674, 689, 724, 725, 751, 773, 817, 826, 835, 849, 863, 872, 882, 894, 896, 910, 921, 954, 956, 957, 962, 974, 984, 1003, 1024, 1034, 1037, 1056, 1067, 1096, 1104, 1111, 1118, 1130, 1135, 1148, 1156, 1167, 1179, 1187, 1202, 1216, 1243, 1246, 1257, 1272, 1290, 1293, 1298, 1304, 1313, 1316, 1323, 1325, 1333, 1340, 1341, 1344, 1363, 1365, 1370, 1381, 1398, 1406, 1417, 1428, 1435, 1460, 1465, 1469, 1470, 1477, 1483, 1488, 1492, 1500, 1503, 1507, 1514, 1519, 1526, 1570, 1617, 2933, 2991, 2994, 3014, 3033, 3036, 3036, 3040, 3044, 3054, 3065, 3067, 3070, 3077, 3079, 3085, 3100, 3105, 3120, 3124, 3125, 3130, 3134, 3273, 3502, 3530, 3548, 3745, 3838
Zero-point energy: 288.7 kcal/mol
Entropy at 298.15 K (vibrations below 60 cm^-1 counted as 60): 706.7 J/(mol K)
Rotational constants (GHz): 0.327, 0.127, 0.109

CP(C)c1cnc(/C=N/O)c(NCC#C[C@H]2CS2)c1, C13H16N3OPS:

35
CP(C)c1cnc(/C=N/O)c(NCC#C[C@H]2CS2)c1 C13H16N3OPS
C -1.789 2.920 0.294
P -0.112 3.130 1.003
C -0.406 2.378 2.659
C 0.795 1.744 0.229
C 2.132 1.549 0.601
N 2.888 0.574 0.121
C 2.369 -0.266 -0.789
C 3.303 -1.305 -1.206
N 3.002 -2.225 -2.045
O 4.086 -3.091 -2.227
C 1.045 -0.142 -1.266
N 0.558 -0.985 -2.235
C -0.866 -1.116 -2.462
C -1.616 -1.491 -1.255
C -2.149 -1.734 -0.200
C -2.734 -1.997 1.087
C -1.948 -1.662 2.304
S -3.360 -0.566 2.038
C 0.262 0.885 -0.720
H -2.187 1.914 0.439
H -2.448 3.629 0.795
H -1.785 3.167 -0.767
H -0.919 1.419 2.577
H -1.012 3.060 3.255
H 0.547 2.238 3.169
H 2.602 2.209 1.320
H 4.289 -1.272 -0.751
H 3.760 -3.708 -2.884
H 1.125 -1.804 -2.402
H -1.269 -0.180 -2.856
H -1.008 -1.866 -3.237
H -3.380 -2.861 1.147
H -2.032 -2.326 3.152
H -0.977 -1.212 2.146
H -0.766 0.993 -1.032

Vibrational wavenumbers, cm⁻¹: 21, 32, 43, 47, 54, 77, 93, 117, 139, 164, 169, 185, 204, 220, 231, 250, 262, 277, 296, 303, 346, 355, 374, 420, 430, 456, 470, 494, 528, 572, 588, 626, 640, 645, 676, 682, 697, 730, 762, 776, 829, 842, 880, 893, 920, 924, 929, 952, 958, 972, 982, 1000, 1023, 1051, 1082, 1095, 1135, 1136, 1204, 1221, 1241, 1286, 1293, 1311, 1315, 1330, 1343, 1369, 1377, 1432, 1442, 1465, 1471, 1478, 1479, 1481, 1484, 1496, 1532, 1614, 1625, 1667, 2307, 3025, 3028, 3040, 3109, 3115, 3118, 3124, 3129, 3132, 3149, 3157, 3174, 3212, 3232, 3529, 3844
Zero-point energy: 170.7 kcal/mol
Entropy at 298.15 K (vibrations below 60 cm^-1 counted as 60): 620.5 J/(mol K)
Rotational constants (GHz): 0.371, 0.223, 0.167

CP(C)c1cnc(/C=N/O)c2ncoc12, C9H10N3O2P:

25
CP(C)c1cnc(/C=N/O)c2ncoc12 C9H10N3O2P
C 0.615 -2.111 2.614
P 1.107 -0.340 2.601
C -0.391 0.396 3.372
C 0.808 0.070 0.847
C 1.812 0.695 0.104
N 1.736 1.052 -1.186
C 0.617 0.813 -1.878
C 0.658 1.248 -3.273
N -0.347 1.089 -4.045
O -0.057 1.584 -5.314
C -0.467 0.189 -1.245
N -1.739 -0.188 -1.688
C -2.271 -0.715 -0.647
O -1.503 -0.748 0.486
C -0.336 -0.161 0.092
H 0.666 -2.472 3.642
H -0.392 -2.270 2.231
H 1.323 -2.687 2.020
H -1.315 0.035 2.923
H -0.387 0.143 4.432
H -0.345 1.480 3.285
H 2.751 0.923 0.594
H 1.579 1.710 -3.614
H -0.866 1.404 -5.797
H -3.256 -1.138 -0.555

Vibrational wavenumbers, cm⁻¹: 32, 51, 89, 104, 135, 147, 190, 198, 216, 222, 224, 270, 284, 320, 360, 424, 446, 456, 542, 572, 608, 647, 649, 667, 689, 725, 802, 811, 832, 882, 892, 917, 927, 954, 966, 967, 973, 998, 1091, 1116, 1188, 1238, 1269, 1288, 1316, 1317, 1331, 1339, 1391, 1438, 1466, 1474, 1479, 1484, 1498, 1560, 1612, 1639, 1674, 3036, 3038, 3125, 3125, 3134, 3134, 3151, 3175, 3277, 3836
Zero-point energy: 116.4 kcal/mol
Entropy at 298.15 K (vibrations below 60 cm^-1 counted as 60): 500.8 J/(mol K)
Rotational constants (GHz): 1.239, 0.310, 0.265

CP(C)c1cnc(S(N)(=O)=O)c(CC(=O)O)c1, C9H13N2O4PS:

30
CP(C)c1cnc(S(N)(=O)=O)c(CC(=O)O)c1 C9H13N2O4PS
C 3.317 -1.299 -1.525
P 2.388 -2.203 -0.223
C 1.268 -3.195 -1.290
C 1.213 -0.890 0.298
C 1.024 -0.662 1.661
N 0.174 0.245 2.150
C -0.514 0.967 1.276
S -1.627 2.166 1.997
N -1.685 1.863 3.584
O -2.939 1.881 1.485
O -1.048 3.453 1.813
C -0.409 0.862 -0.113
C -1.211 1.679 -1.095
C -2.301 0.803 -1.702
O -2.156 0.238 -2.752
O -3.411 0.657 -0.976
C 0.476 -0.103 -0.584
H 3.994 -2.001 -2.011
H 3.916 -0.513 -1.068
H 2.668 -0.861 -2.283
H 0.749 -2.589 -2.033
H 1.862 -3.951 -1.804
H 0.533 -3.705 -0.671
H 1.578 -1.239 2.391
H -0.780 1.962 4.024
H -2.108 0.968 3.789
H -1.634 2.568 -0.633
H -0.565 1.989 -1.912
H -3.339 1.142 -0.135
H 0.568 -0.234 -1.656

Vibrational wavenumbers, cm⁻¹: 23, 39, 54, 69, 76, 104, 132, 153, 176, 194, 201, 204, 224, 254, 259, 270, 284, 333, 400, 424, 442, 452, 465, 481, 517, 553, 580, 608, 627, 678, 694, 720, 726, 742, 767, 815, 829, 887, 896, 903, 913, 940, 947, 968, 971, 977, 1091, 1107, 1144, 1169, 1190, 1216, 1261, 1292, 1311, 1320, 1322, 1336, 1391, 1402, 1407, 1461, 1464, 1468, 1477, 1480, 1502, 1590, 1606, 1616, 1828, 3031, 3034, 3092, 3120, 3120, 3132, 3133, 3150, 3170, 3180, 3531, 3606, 3637
Zero-point energy: 142.0 kcal/mol
Entropy at 298.15 K (vibrations below 60 cm^-1 counted as 60): 571.0 J/(mol K)
Rotational constants (GHz): 0.579, 0.262, 0.204

CP(C)c1cnc2c(C(=O)N3NCC[C@H]3F)cccc2c1, C15H17FN3OP:

38
CP(C)c1cnc2c(C(=O)N3NCC[C@H]3F)cccc2c1 C15H17FN3OP
C -5.076 0.187 -0.995
P -4.031 0.791 0.384
C -3.996 2.583 -0.032
C -2.367 0.331 -0.208
C -1.252 0.811 0.534
N 0.005 0.558 0.261
C 0.277 -0.246 -0.811
C 1.629 -0.503 -1.152
C 2.773 0.149 -0.436
O 3.548 0.883 -1.025
N 2.929 -0.130 0.885
N 2.048 -0.982 1.620
C 2.757 -1.149 2.892
C 3.488 0.179 3.096
C 3.953 0.465 1.683
F 5.163 -0.188 1.467
C 1.920 -1.289 -2.241
C 0.893 -1.876 -3.007
C -0.421 -1.639 -2.696
C -0.754 -0.809 -1.601
C -2.094 -0.495 -1.270
H -4.720 0.530 -1.967
H -6.086 0.565 -0.837
H -5.124 -0.900 -0.987
H -3.249 3.086 0.581
H -3.765 2.751 -1.084
H -4.967 3.018 0.201
H -1.430 1.436 1.404
H 1.213 -0.419 1.783
H 3.471 -1.965 2.796
H 2.040 -1.388 3.673
H 2.791 0.954 3.414
H 4.327 0.136 3.784
H 4.110 1.504 1.412
H 2.955 -1.448 -2.510
H 1.149 -2.504 -3.848
H -1.218 -2.071 -3.287
H -2.887 -0.917 -1.875

Vibrational wavenumbers, cm⁻¹: 29, 37, 42, 56, 84, 93, 114, 151, 157, 167, 182, 203, 219, 231, 261, 266, 288, 303, 305, 360, 362, 424, 438, 456, 496, 510, 526, 548, 607, 619, 653, 656, 684, 694, 732, 741, 784, 804, 827, 837, 844, 877, 883, 899, 913, 923, 927, 941, 955, 965, 968, 980, 994, 1010, 1033, 1044, 1061, 1094, 1124, 1151, 1175, 1190, 1208, 1233, 1267, 1273, 1300, 1315, 1324, 1331, 1348, 1354, 1368, 1380, 1383, 1401, 1433, 1454, 1467, 1469, 1478, 1481, 1482, 1486, 1503, 1509, 1522, 1624, 1627, 1653, 1720, 3027, 3031, 3067, 3076, 3117, 3122, 3128, 3129, 3135, 3139, 3142, 3150, 3176, 3177, 3196, 3209, 3410
Zero-point energy: 189.7 kcal/mol
Entropy at 298.15 K (vibrations below 60 cm^-1 counted as 60): 598.7 J/(mol K)
Rotational constants (GHz): 0.515, 0.160, 0.135